## Computed reaction energies (gas phase, 298.15 K, ±0.5 to 1.1 kcal/mol)

reaction                                                                                               type                                                 heat of reaction (kcal/mol)
Cc1ccc(CSC(=O)CC(C)(C)C)cc1 + OO ⇌ Cc1ccc(CS(=O)C(=O)CC(C)(C)C)cc1 + O                                 oxidation of the sulfur atom with hydrogen peroxide  -43.8
CC#Cc1cc(-c2ccc(C(F)(F)F)cc2)no1 + O[N+](=O)[O-] ⇌ CC#Cc1cc(-c2ccc(C(F)(F)F)c([N+](=O)[O-])c2)no1 + O  nitration of the aromatic ring with nitric acid      -21.8
Cc1cocc1S + ClCl ⇌ Sc1cocc1CCl + Cl                                                                    chlorination of a saturated carbon                   -28.8
CC(C)C1CC(C(C)(C)C)CO1 + ClCl ⇌ CC(C)C1(Cl)CC(C(C)(C)C)CO1 + Cl                                        chlorination of a saturated carbon                   -37.0
CC(=O)CC(C)(O)O ⇌ C=C(O)CC(C)=O + O                                                                    loss of water                                        18.7
COC(=O)C1CCC(CO)CC1 + ClCl ⇌ COC(=O)C1CCC(Cl)(CO)CC1 + Cl                                              chlorination of a saturated carbon                   -34.9
O=C(NCC1CC1)OCF + ClCl ⇌ O=C(NCC1CC1Cl)OCF + Cl                                                        chlorination of a saturated carbon                   -30.6
c1nsnc1Cc1nnnc2c1CCCCCC2 + ClCl ⇌ ClC1CCCc2nnnc(Cc3cnsn3)c2CC1 + Cl                                    chlorination of a saturated carbon                   -28.4